Heats of reaction, computed (isolated molecules, 298.15 K, ±3 kJ/mol)

reaction: heat of reaction (kJ/mol), Gibbs energy of reaction (kJ/mol)
- CCNC(=O)C(N)C(C)(C)C + C ⇌ CC + CNC(=O)C(N)C(C)(C)C: 20.1, 13.5
- CCNC(=O)C(N)C(C)(C)C + ClCl ⇌ CC(C)(C)C(N)C(=O)NCCCl + Cl: -122.5, -119.1
- CCNC(=O)C(N)C(C)(C)C + C ⇌ CC(C)C + CCNC(=O)C(C)N: 13.3, 2.0
- CCNC(=O)C(N)C(C)(C)C + ClCl ⇌ CCNC(=O)C(N)C(C)(C)CCl + Cl: -124.6, -122.3
- COC(=O)c1ccc(C(N)=O)s1 + ClCl ⇌ NC(=O)c1ccc(C(=O)OCCl)s1 + Cl: -116.3, -112.3
- COC(=O)c1ccc(C(N)=O)s1 + ClCl ⇌ COC(=O)c1sc(C(N)=O)cc1Cl + Cl: -104.7, -102.6
- COC(=O)c1ccc(C(N)=O)s1 + C ⇌ COC=O + Cc1ccc(C(N)=O)s1: 36.3, 25.6
- COC(=O)c1ccc(C(N)=O)s1 + O ⇌ COC(=O)c1ccc(C(=O)O)s1 + N: 2.6, 3.9
- CC1CC(N)CCCN1 + ClCl ⇌ CC1(Cl)CC(N)CCCN1 + Cl: -161.7, -158.4
- CC1CC(N)CCCN1 + ClCl ⇌ CC1CC(N)CC(Cl)CN1 + Cl: -137.6, -135.0
- CSC1CCNCC1 + OO ⇌ CS(=O)C1CCNCC1 + O: -221.5, -214.4
- CSC1CCNCC1 + ClCl ⇌ CSC1CCNC(Cl)C1 + Cl: -156.0, -153.5
- CSC1CCNCC1 + ClCl ⇌ CSC1CCNCC1Cl + Cl: -128.7, -126.0